Electron affinities of radicals, computed (isolated molecules, 298.15 K, machine-learned potential, ±2 kJ/mol)

radical: anion; electron affinity (kJ/mol)
[CH2]C(=O)c1cccc2ccccc12: [CH2-]C(=O)c1cccc2ccccc12; 211
[CH2]C(=O)OCNC(=O)C(C=O)CC(F)(F)F: [CH2-]C(=O)OCNC(=O)C(C=O)CC(F)(F)F; 247
CC(=O)OC[N]C(=O)C(C=O)CC(F)(F)F: CC(=O)OC[N-]C(=O)C(C=O)CC(F)(F)F; 361
CC(=O)OCNC(=O)[C](C=O)CC(F)(F)F: CC(=O)OCNC(=O)[C-](C=O)CC(F)(F)F; 326
CON1CCC([NH])CC1=O: CON1CCC([NH-])CC1=O; 131
CON1CCC(N)[CH]C1=O: CON1CCC(N)[CH-]C1=O; 179
COC(=O)[C]1CC(=O)N(F)C1: COC(=O)[C-]1CC(=O)N(F)C1; 219
COC(=O)C1[CH]C(=O)N(F)C1: COC(=O)C1[CH-]C(=O)N(F)C1; 232